## Computed bond lengths and angles (isolated molecules, atoms numbered as in the SMILES, hydrogens last)

### COC(=O)CC[C@@H](Br)CC#N

{"bond": "C1-O2", "length_angstrom": 1.433}
{"bond": "O2-C3", "length_angstrom": 1.338}
{"bond": "C3=O4", "length_angstrom": 1.207}
{"bond": "C3-C5", "length_angstrom": 1.506}
{"bond": "C5-C6", "length_angstrom": 1.518}
{"bond": "C6-C7", "length_angstrom": 1.517}
{"bond": "C7-Br8", "length_angstrom": 1.957}
{"bond": "C7-C9", "length_angstrom": 1.524}
{"bond": "C9-C10", "length_angstrom": 1.464}
{"bond": "C10#N11", "length_angstrom": 1.156}

{"angle": "C1-O2-C3", "value_degrees": 114.6}
{"angle": "O2-C3-O4", "value_degrees": 123.5}
{"angle": "O2-C3-C5", "value_degrees": 111.2}
{"angle": "O4-C3-C5", "value_degrees": 125.3}
{"angle": "C3-C5-C6", "value_degrees": 112.7}
{"angle": "C5-C6-C7", "value_degrees": 114.4}
{"angle": "C6-C7-Br8", "value_degrees": 110.5}
{"angle": "C6-C7-C9", "value_degrees": 112.7}
{"angle": "Br8-C7-C9", "value_degrees": 109.1}
{"angle": "C7-C9-C10", "value_degrees": 112.9}
{"angle": "C9-C10-N11", "value_degrees": 178.7}

### COC(=O)CC[C@@H](Br)OC

{"bond": "C1-O2", "length_angstrom": 1.432}
{"bond": "O2-C3", "length_angstrom": 1.340}
{"bond": "C3=O4", "length_angstrom": 1.206}
{"bond": "C3-C5", "length_angstrom": 1.505}
{"bond": "C5-C6", "length_angstrom": 1.517}
{"bond": "C6-C7", "length_angstrom": 1.510}
{"bond": "C7-Br8", "length_angstrom": 2.014}
{"bond": "C7-O9", "length_angstrom": 1.366}
{"bond": "O9-C10", "length_angstrom": 1.419}

{"angle": "C1-O2-C3", "value_degrees": 114.6}
{"angle": "O2-C3-O4", "value_degrees": 123.4}
{"angle": "O2-C3-C5", "value_degrees": 111.0}
{"angle": "O4-C3-C5", "value_degrees": 125.6}
{"angle": "C3-C5-C6", "value_degrees": 113.2}
{"angle": "C5-C6-C7", "value_degrees": 115.2}
{"angle": "C6-C7-Br8", "value_degrees": 109.2}
{"angle": "C6-C7-O9", "value_degrees": 108.7}
{"angle": "Br8-C7-O9", "value_degrees": 110.4}
{"angle": "C7-O9-C10", "value_degrees": 114.1}

### COC(=O)CC[C@@H](Br)c1ccc([N+](=O)[O-])cc1

{"bond": "C1-O2", "length_angstrom": 1.433}
{"bond": "O2-C3", "length_angstrom": 1.338}
{"bond": "C3=O4", "length_angstrom": 1.207}
{"bond": "C3-C5", "length_angstrom": 1.506}
{"bond": "C5-C6", "length_angstrom": 1.518}
{"bond": "C6-C7", "length_angstrom": 1.522}
{"bond": "C7-Br8", "length_angstrom": 1.969}
{"bond": "C7-C9", "length_angstrom": 1.499}
{"bond": "C9:C10", "length_angstrom": 1.397}
{"bond": "C10:C11", "length_angstrom": 1.385}
{"bond": "C11:C12", "length_angstrom": 1.388}
{"bond": "C12-N13", "length_angstrom": 1.468}
{"bond": "N13=O14", "length_angstrom": 1.222}
{"bond": "N13-O15", "length_angstrom": 1.222}
{"bond": "C12:C16", "length_angstrom": 1.384}
{"bond": "C16:C17", "length_angstrom": 1.390}
{"bond": "C17:C9", "length_angstrom": 1.393}

{"angle": "C1-O2-C3", "value_degrees": 114.6}
{"angle": "O2-C3-O4", "value_degrees": 123.5}
{"angle": "O2-C3-C5", "value_degrees": 111.1}
{"angle": "O4-C3-C5", "value_degrees": 125.4}
{"angle": "C3-C5-C6", "value_degrees": 112.7}
{"angle": "C5-C6-C7", "value_degrees": 114.5}
{"angle": "C6-C7-Br8", "value_degrees": 110.1}
{"angle": "C6-C7-C9", "value_degrees": 112.6}
{"angle": "Br8-C7-C9", "value_degrees": 109.5}
{"angle": "C7-C9-C10", "value_degrees": 121.3}
{"angle": "C7-C9-C17", "value_degrees": 119.2}
{"angle": "C10-C9-C17", "value_degrees": 119.4}
{"angle": "C9-C10-C11", "value_degrees": 120.6}
{"angle": "C10-C11-C12", "value_degrees": 118.5}